Computed positions (nm), displacements from the relaxed shape (nm), forces (kJ/mol/nm, ±9) and work on the way back, half of force times distance (kJ/mol), distorted molecules. Atoms in the order of the SMILES, hydrogens last

**C=C/C(=C\CC(C)=O)C1CC1**

C1: at (0.0517, 0.2585, 0.0935); moved by (-0.0016, 0.0007, 0.0019); force (-604, 1993, -378); work (-0.8)
C2: at (0.0839, 0.1329, 0.0808); moved by (-0.0014, 0.0045, 0.0022); force (554, -2695, -332); work (6.8)
C3: at (0.0595, 0.0473, -0.0382); moved by (0.0006, -0.0007, 0.0027); force (-504, 2220, -184); work (1.2)
C4: at (0.0834, -0.0815, -0.0470); moved by (0.0005, 0.0029, -0.0009); force (646, -1904, 1542); work (3.3)
C5: at (0.1312, -0.1723, 0.0674); moved by (0.0003, 0.0005, 0.0019); force (1016, 53, -772); work (0.6)
C6: at (0.0123, -0.2516, 0.1183); moved by (-0.0001, 0.0009, 0.0002); force (378, -293, -24); work (0.2)
C7: at (-0.0741, -0.1829, 0.2176); moved by (0.0021, -0.0005, 0.0000); force (-543, 929, 609); work (0.8)
O8: at (-0.0101, -0.3647, 0.0813); moved by (-0.0003, 0.0002, 0.0019); force (37, -11, -165); work (0.2)
C9: at (0.0054, 0.1205, -0.1555); moved by (0.0009, 0.0003, 0.0038); force (71, 237, -1475); work (2.7)
C10: at (-0.1412, 0.1490, -0.1707); moved by (0.0018, -0.0020, -0.0046); force (-769, 948, 1435); work (4.9)
C11: at (-0.0777, 0.0534, -0.2642); moved by (0.0039, 0.0014, -0.0030); force (-373, -762, 932); work (2.7)
H12: at (0.0013, 0.3106, 0.0115); moved by (-0.0018, -0.0014, -0.0013); force (188, -56, 446); work (0.4)
H13: at (0.0772, 0.3138, 0.1830); moved by (0.0005, 0.0023, 0.0006); force (-122, -8, -87); work (0.1)
H14: at (0.1328, 0.0819, 0.1622); moved by (-0.0017, 0.0024, 0.0005); force (124, 59, 249); work (0.0)
H15: at (0.0625, -0.1365, -0.1361); moved by (0.0007, -0.0003, 0.0027); force (-124, -44, -575); work (0.8)
H16: at (0.1773, -0.1128, 0.1492); moved by (0.0019, 0.0026, 0.0026); force (-315, -467, -502); work (1.6)
H17: at (0.2080, -0.2441, 0.0244); moved by (0.0038, -0.0002, -0.0032); force (-893, 750, 641); work (2.8)
H18: at (-0.1668, -0.2384, 0.2344); moved by (0.0017, -0.0005, 0.0034); force (181, 121, -143); work (0.1)
H19: at (-0.0210, -0.1763, 0.3142); moved by (0.0026, -0.0003, 0.0011); force (-99, 3, -384); work (0.3)
H20: at (-0.0962, -0.0781, 0.1860); moved by (0.0008, 0.0023, 0.0008); force (132, -730, 217); work (0.7)
H21: at (0.0692, 0.1978, -0.1985); moved by (0.0001, -0.0007, -0.0014); force (8, -76, 402); work (0.3)
H22: at (-0.2034, 0.1138, -0.0873); moved by (0.0011, 0.0023, -0.0006); force (228, -162, -555); work (-0.1)
H23: at (-0.1721, 0.2497, -0.2004); moved by (0.0015, 0.0026, 0.0041); force (241, -462, -222); work (0.9)
H24: at (-0.0724, 0.0837, -0.3659); moved by (-0.0026, 0.0023, -0.0017); force (427, 135, -512); work (0.0)
H25: at (-0.1046, -0.0508, -0.2481); moved by (0.0012, 0.0013, -0.0019); force (119, 223, -166); work (-0.4)

Sum of the work: 29.9 kJ/mol. Energy above the relaxed shape: 29.9 kJ/mol

**NCCC(CO)CO**

N1: at (0.1993, 0.0805, 0.0178); moved by (0.0000, 0.0000, 0.0000); force (-294, -383, 267); work (0.0)
C2: at (0.0891, 0.1466, -0.0534); moved by (0.0000, 0.0000, 0.0000); force (-121, 37, -52); work (0.0)
C3: at (0.0014, 0.0469, -0.1283); moved by (0.0000, 0.0000, 0.0000); force (-19, 1, -2); work (0.0)
C4: at (-0.0782, -0.0558, -0.0465); moved by (0.0000, 0.0000, 0.0000); force (81, 239, 122); work (0.0)
C5: at (0.0061, -0.1626, 0.0237); moved by (0.0000, 0.0000, 0.0000); force (-1832, -1997, -804); work (0.0)
O6: at (0.0378, -0.1431, 0.1555); moved by (-0.0186, -0.0217, 0.0061); force (4812, 5426, -57); work (103.8)
C7: at (-0.1718, 0.0119, 0.0533); moved by (0.0000, 0.0000, 0.0000); force (-33, -90, 3); work (0.0)
O8: at (-0.2401, -0.0811, 0.1353); moved by (0.0000, 0.0000, 0.0000); force (-97, 60, -18); work (0.0)
H9: at (0.2551, 0.1489, 0.0671); moved by (0.0000, 0.0000, 0.0000); force (-14, -41, 83); work (0.0)
H10: at (0.2611, 0.0356, -0.0486); moved by (0.0000, 0.0000, 0.0000); force (5, -77, -3); work (0.0)
H11: at (0.0305, 0.2011, 0.0204); moved by (0.0000, 0.0000, 0.0000); force (7, -7, 4); work (0.0)
H12: at (0.1256, 0.2204, -0.1255); moved by (0.0000, 0.0000, 0.0000); force (42, -23, 28); work (0.0)
H13: at (0.0642, -0.0071, -0.1999); moved by (0.0000, 0.0000, 0.0000); force (-1, 5, -10); work (0.0)
H14: at (-0.0691, 0.1052, -0.1882); moved by (0.0000, 0.0000, 0.0000); force (20, 12, -6); work (0.0)
H15: at (-0.1405, -0.1100, -0.1184); moved by (0.0000, 0.0000, 0.0000); force (57, 1, 21); work (0.0)
H16: at (0.0872, -0.1951, -0.0425); moved by (0.0000, 0.0000, 0.0000); force (283, 131, 189); work (0.0)
H17: at (-0.0565, -0.2494, 0.0431); moved by (0.0000, 0.0000, 0.0000); force (-468, -436, -1284); work (0.0)
H18: at (0.1185, -0.0491, 0.1292); moved by (0.0000, 0.0000, 0.0000); force (-2509, -2893, 1529); work (0.0)
H19: at (-0.2482, 0.0683, -0.0002); moved by (0.0000, 0.0000, 0.0000); force (6, 27, 7); work (0.0)
H20: at (-0.1160, 0.0820, 0.1156); moved by (0.0000, 0.0000, 0.0000); force (16, 32, 36); work (0.0)
H21: at (-0.1743, -0.1157, 0.1964); moved by (0.0000, 0.0000, 0.0000); force (60, -20, -52); work (0.0)

Sum of the work: 103.8 kJ/mol. Energy above the relaxed shape: 135.1 kJ/mol

**C[S@](=O)[C@H](CN)C[C@H]1CO1**

C1: at (0.1122, -0.2696, 0.1434); moved by (0.0000, 0.0000, 0.0000); force (137, 74, 141); work (0.0)
S2: at (0.1692, -0.1208, 0.0609); moved by (0.0000, 0.0000, 0.0000); force (1941, 2001, 2625); work (0.0)
O3: at (0.2505, -0.0352, 0.1737); moved by (0.0074, 0.0077, 0.0102); force (-2237, -2230, -2807); work (31.2)
C4: at (0.0059, -0.0415, 0.0409); moved by (0.0000, 0.0000, 0.0000); force (45, 142, 125); work (0.0)
C5: at (-0.0697, -0.1042, -0.0773); moved by (0.0000, 0.0000, 0.0000); force (77, -42, -57); work (0.0)
N6: at (-0.0191, -0.0756, -0.2102); moved by (0.0000, 0.0000, 0.0000); force (19, -8, 11); work (0.0)
C7: at (0.0311, 0.1082, 0.0268); moved by (0.0000, 0.0000, 0.0000); force (-14, 77, 3); work (0.0)
C8: at (-0.0965, 0.1857, 0.0132); moved by (0.0000, 0.0000, 0.0000); force (28, -20, -8); work (0.0)
C9: at (-0.1022, 0.3096, -0.0639); moved by (0.0000, 0.0000, 0.0000); force (8, 9, 15); work (0.0)
O10: at (-0.1555, 0.1881, -0.1177); moved by (0.0000, 0.0000, 0.0000); force (-33, -10, -24); work (0.0)
H11: at (0.0632, -0.2406, 0.2362); moved by (0.0000, 0.0000, 0.0000); force (15, -8, -18); work (0.0)
H12: at (0.2008, -0.3288, 0.1649); moved by (0.0000, 0.0000, 0.0000); force (-4, 1, 8); work (0.0)
H13: at (0.0451, -0.3257, 0.0787); moved by (0.0000, 0.0000, 0.0000); force (12, 52, -31); work (0.0)
H14: at (-0.0487, -0.0605, 0.1340); moved by (0.0000, 0.0000, 0.0000); force (35, -5, -20); work (0.0)
H15: at (-0.1729, -0.0693, -0.0732); moved by (0.0000, 0.0000, 0.0000); force (-5, 21, 27); work (0.0)
H16: at (-0.0737, -0.2124, -0.0641); moved by (0.0000, 0.0000, 0.0000); force (-8, -11, 0); work (0.0)
H17: at (0.0800, -0.0946, -0.2174); moved by (0.0000, 0.0000, 0.0000); force (-19, -4, -8); work (0.0)
H18: at (-0.0346, 0.0217, -0.2328); moved by (0.0000, 0.0000, 0.0000); force (-1, 9, 3); work (0.0)
H19: at (0.0863, 0.1428, 0.1143); moved by (0.0000, 0.0000, 0.0000); force (16, -31, -3); work (0.0)
H20: at (0.0936, 0.1281, -0.0606); moved by (0.0000, 0.0000, 0.0000); force (-4, -11, 12); work (0.0)
H21: at (-0.1693, 0.1725, 0.0926); moved by (0.0000, 0.0000, 0.0000); force (-12, 5, 3); work (0.0)
H22: at (-0.1762, 0.3848, -0.0397); moved by (0.0000, 0.0000, 0.0000); force (13, -14, -3); work (0.0)
H23: at (-0.0121, 0.3450, -0.1123); moved by (0.0000, 0.0000, 0.0000); force (-7, 1, 5); work (0.0)

Sum of the work: 31.2 kJ/mol. Energy above the relaxed shape: 36.9 kJ/mol

**C[S@](=O)C(=C=O)Cc1ccc(C#N)cc1**

C1: at (0.0499, 0.2067, 0.3525); moved by (-0.0001, 0.0038, 0.0022); force (497, -2031, 239); work (3.6)
S2: at (-0.0691, 0.2071, 0.2247); moved by (0.0042, -0.0006, 0.0048); force (-2922, -559, -251); work (6.6)
O3: at (-0.1648, 0.0891, 0.2451); moved by (-0.0056, -0.0003, 0.0011); force (1572, 1372, -37); work (4.6)
C4: at (0.0344, 0.1625, 0.0925); moved by (0.0008, -0.0040, 0.0081); force (-79, 1628, -2592); work (13.8)
C5: at (0.0300, 0.2461, -0.0148); moved by (-0.0022, -0.0081, -0.0006); force (-123, 4672, -3197); work (17.8)
O6: at (0.0295, 0.3363, -0.1040); moved by (-0.0020, 0.0034, -0.0050); force (60, -5471, 5092); work (22.1)
C7: at (0.0865, 0.0248, 0.0751); moved by (-0.0086, -0.0036, 0.0016); force (4341, 1550, -1706); work (22.8)
C8: at (0.0345, -0.0480, -0.0404); moved by (-0.0018, 0.0053, -0.0017); force (-1768, -2430, -770); work (4.2)
C9: at (-0.1074, -0.0918, -0.0298); moved by (-0.0085, -0.0035, 0.0058); force (5145, -1239, -5842); work (36.6)
C10: at (-0.1561, -0.1670, -0.1377); moved by (-0.0018, -0.0044, 0.0006); force (1566, 1311, 79); work (4.3)
C11: at (-0.0713, -0.1966, -0.2524); moved by (0.0034, 0.0059, -0.0062); force (-3700, -54, 2383); work (13.8)
C12: at (-0.1326, -0.2758, -0.3528); moved by (-0.0007, 0.0036, 0.0001); force (-1015, -2793, -3275); work (4.8)
N13: at (-0.1762, -0.3509, -0.4357); moved by (0.0018, -0.0094, 0.0034); force (1273, 2550, 2687); work (6.3)
C14: at (0.0570, -0.1610, -0.2500); moved by (-0.0032, 0.0068, 0.0003); force (2642, -780, -951); work (7.0)
C15: at (0.1185, -0.0973, -0.1447); moved by (0.0035, -0.0039, 0.0017); force (-3734, 1315, 1754); work (7.6)
H16: at (0.0006, 0.2219, 0.4475); moved by (0.0042, 0.0027, 0.0040); force (-154, -52, 89); work (0.2)
H17: at (0.0969, 0.1042, 0.3471); moved by (-0.0005, -0.0009, -0.0044); force (-116, 1170, 432); work (1.4)
H18: at (0.1165, 0.2872, 0.3309); moved by (-0.0062, 0.0051, -0.0026); force (670, 367, -64); work (1.1)
H19: at (0.2065, 0.0344, 0.0586); moved by (0.0031, -0.0005, -0.0043); force (-2495, -395, 742); work (5.4)
H20: at (0.0661, -0.0246, 0.1626); moved by (-0.0080, -0.0026, -0.0055); force (-250, -1401, 2072); work (2.9)
H21: at (-0.1575, -0.0610, 0.0482); moved by (0.0022, -0.0048, 0.0001); force (-2761, 1302, 3710); work (6.0)
H22: at (-0.2587, -0.1900, -0.1402); moved by (0.0000, 0.0002, -0.0042); force (-970, -589, -101); work (-0.2)
H23: at (0.1199, -0.2006, -0.3274); moved by (-0.0012, -0.0017, 0.0064); force (206, 153, -455); work (1.7)
H24: at (0.2179, -0.0722, -0.1464); moved by (-0.0019, -0.0054, 0.0030); force (2114, 406, -37); work (3.2)

Sum of the work: 197.7 kJ/mol. Energy above the relaxed shape: 202.4 kJ/mol

**N#Cc1ccc(CC(=O)SC[SiH3])cc1**

N1: at (-0.3038, 0.2836, 0.3532); moved by (-0.0006, -0.0199, -0.0063); force (2965, -1774, -1520); work (-21.5)
C2: at (-0.2223, 0.2112, 0.3025); moved by (0.0166, -0.0099, -0.0071); force (-6253, 3974, 2723); work (81.2)
C3: at (-0.1606, 0.1028, 0.2460); moved by (-0.0013, -0.0164, -0.0016); force (251, 1822, 1517); work (16.3)
C4: at (-0.0228, 0.1217, 0.2717); moved by (-0.0026, -0.0012, 0.0129); force (-32, -3100, -1921); work (10.5)
C5: at (0.0432, 0.0217, 0.2102); moved by (-0.0131, -0.0025, 0.0114); force (2384, 1436, -1469); work (25.8)
C6: at (-0.0235, -0.0670, 0.1144); moved by (-0.0188, 0.0122, -0.0132); force (21737, 3038, 3775); work (210.7)
C7: at (0.0709, -0.1657, 0.0630); moved by (-0.0087, 0.0179, 0.0040); force (2973, -7251, -1155); work (80.1)
C8: at (0.1390, -0.1280, -0.0668); moved by (0.0012, -0.0035, 0.0016); force (1500, 4136, 2211); work (4.6)
O9: at (0.2264, -0.0370, -0.0510); moved by (-0.0042, 0.0105, 0.0178); force (-1546, -2456, -1793); work (25.6)
S10: at (0.0501, -0.1714, -0.2084); moved by (-0.0022, 0.0044, 0.0056); force (-168, -292, -818); work (2.7)
C11: at (0.1275, -0.0639, -0.3375); moved by (-0.0076, 0.0062, -0.0030); force (-503, -3443, -1699); work (6.2)
Si12: at (0.0570, 0.0980, -0.3296); moved by (-0.0037, -0.0046, 0.0032); force (-1357, 2713, -352); work (4.3)
C13: at (-0.1341, -0.0895, 0.1132); moved by (0.0094, -0.0077, -0.0033); force (-22165, 1424, 2636); work (114.0)
C14: at (-0.2333, 0.0069, 0.1862); moved by (-0.0122, -0.0097, 0.0101); force (5930, -1791, -1471); work (34.9)
H15: at (0.0185, 0.2072, 0.3176); moved by (-0.0083, 0.0043, 0.0034); force (228, 447, 669); work (-1.2)
H16: at (0.1532, 0.0276, 0.2033); moved by (-0.0109, 0.0000, -0.0027); force (-590, -474, 183); work (-3.0)
H17: at (0.1717, -0.2362, 0.1291); moved by (0.0082, -0.0234, 0.0071); force (-2663, 3041, -1063); work (50.3)
H18: at (0.0208, -0.2697, 0.0461); moved by (0.0008, 0.0019, 0.0104); force (0, 1802, -51); work (-1.4)
H19: at (0.1079, -0.1162, -0.4509); moved by (-0.0142, 0.0018, -0.0195); force (771, 1330, 3244); work (35.9)
H20: at (0.2266, -0.0682, -0.3017); moved by (-0.0146, 0.0007, 0.0083); force (1520, -14, -406); work (12.8)
H21: at (0.0347, 0.1750, -0.2082); moved by (-0.0239, 0.0206, -0.0131); force (167, -453, 843); work (12.2)
H22: at (-0.0775, 0.0806, -0.3823); moved by (-0.0003, -0.0131, 0.0020); force (-384, 44, -353); work (0.6)
H23: at (0.1305, 0.2012, -0.4037); moved by (-0.0091, 0.0092, 0.0161); force (231, -211, -528); work (6.3)
H24: at (-0.1813, -0.1578, 0.0622); moved by (0.0100, 0.0033, 0.0017); force (-1995, -3690, -2641); work (18.3)
H25: at (-0.3298, 0.0300, 0.1681); moved by (-0.0010, 0.0155, 0.0006); force (-2998, -256, -562); work (0.7)

Sum of the work: 726.9 kJ/mol. Energy above the relaxed shape: 715.8 kJ/mol